## Tautomers, computed (gas phase, 298.15 K, ±1.4 kJ/mol)

tautomer A: tautomer B, ΔH (A to B) (kJ/mol), ΔG (A to B) (kJ/mol), B at equilibrium (%)
- COC(=O)C(C)Cl: COC(O)=C(C)Cl, 98.1, 96.9, <1